Distorted molecules: computed positions (Å), displacements from the relaxed shape (Å), forces (eV/Å, ±0.009) and work on the way back, half of force times distance (eV); atoms in the order of the SMILES, hydrogens last

# C[Si](C)(C)/C(O)=C/C(=O)CC(F)(F)F

atom x y z dx dy dz Fx Fy Fz work
C1 0.924 -0.739 2.235 -0.004 -0.033 -0.052 0.432 2.203 0.643 0.054
Si2 -0.562 0.363 1.880 -0.014 0.011 0.010 0.417 -0.647 -1.091 0.012
C3 -2.130 -0.302 2.604 -0.024 -0.002 -0.048 0.877 -1.023 0.277 0.016
C4 -0.230 2.113 2.375 0.034 -0.020 0.045 -2.099 1.050 -0.594 0.060
C5 -0.765 0.279 -0.025 0.038 -0.028 -0.017 -2.040 2.369 2.453 0.093
O6 -1.809 1.028 -0.461 0.043 0.004 -0.038 -0.083 0.057 2.149 0.043
C7 0.059 -0.308 -0.843 0.062 0.061 0.043 2.298 -3.221 -2.215 0.075
C8 -0.267 -0.311 -2.271 -0.019 0.018 0.035 2.598 -0.704 0.263 0.026
O9 -1.160 0.333 -2.774 0.032 0.037 0.026 -0.933 0.312 -0.732 0.019
C10 0.685 -1.118 -3.198 0.010 -0.024 0.041 -0.488 0.123 -1.949 0.044
C11 2.108 -0.525 -3.349 0.037 0.004 -0.051 -1.444 -3.532 2.182 0.089
F12 2.748 -0.706 -2.151 0.012 -0.011 -0.004 0.198 0.437 -0.561 0.000
F13 2.014 0.708 -3.607 -0.053 -0.071 -0.039 0.621 2.972 -0.820 0.106
F14 2.850 -1.166 -4.259 0.066 -0.032 -0.005 -0.250 0.352 -0.049 0.014
H15 1.832 -0.255 1.773 0.001 0.091 -0.020 -0.855 -0.992 0.161 0.047
H16 0.731 -1.754 2.015 -0.040 -0.008 0.019 0.180 -1.060 -0.741 0.006
H17 1.112 -0.714 3.309 0.002 -0.025 -0.053 0.027 0.068 0.159 0.005
H18 -2.277 -1.371 2.368 -0.005 -0.025 -0.026 0.162 0.423 0.015 0.006
H19 -2.985 0.224 2.266 -0.016 -0.048 -0.046 -0.823 0.620 -0.201 0.004
H20 -2.024 -0.228 3.680 0.032 -0.002 -0.059 -0.305 0.051 0.315 0.014
H21 -0.084 2.153 3.458 0.069 -0.091 0.048 -0.403 0.401 -0.123 0.035
H22 0.597 2.578 1.913 -0.040 0.054 0.056 1.443 0.004 -0.481 0.042
H23 -1.058 2.817 1.942 0.049 0.070 -0.069 0.917 -1.356 1.408 0.074
H24 -1.930 0.969 -1.401 -0.046 0.026 0.006 0.302 -0.241 -1.290 0.014
H25 0.877 -1.026 -0.495 0.042 -0.093 0.013 -1.269 1.450 -0.447 0.097
H26 0.794 -2.169 -2.882 0.034 -0.035 0.045 -0.207 0.454 -0.227 0.017
H27 0.204 -1.011 -4.239 -0.051 0.036 0.002 0.727 -0.571 1.498 0.027

Sum of the work: 1.038 eV. Energy above the relaxed shape: 1.037 eV

# O=C(O)N(O)OC(F)(F)F

atom x y z dx dy dz Fx Fy Fz work
O1 1.106 0.977 2.033 0.066 -0.007 -0.066 -3.857 -1.468 -2.847 0.028
C2 0.172 0.609 1.255 -0.002 -0.022 -0.095 0.316 0.923 4.096 0.205
O3 -1.146 0.214 1.659 -0.078 -0.088 -0.003 3.642 0.987 -2.321 0.182
N4 0.328 0.549 -0.148 -0.032 -0.019 -0.074 1.300 3.576 1.395 0.106
O5 1.650 0.887 -0.451 -0.008 0.007 -0.060 1.600 -0.927 2.806 0.094
O6 0.124 -0.721 -0.425 -0.005 0.090 -0.019 -0.964 -4.071 -1.529 0.166
C7 -0.627 -0.885 -1.521 0.016 -0.019 0.015 -3.045 1.161 -3.260 0.060
F8 -0.714 -2.160 -1.841 0.061 -0.013 -0.023 -0.184 0.871 1.069 0.024
F9 -2.058 -0.342 -1.324 -0.217 -0.005 0.023 4.443 -1.585 -0.509 0.484
F10 -0.135 -0.268 -2.671 -0.058 -0.020 -0.113 -1.026 -0.496 2.680 0.117
H11 -1.095 0.364 2.585 0.050 -0.005 -0.037 -0.197 0.090 1.546 0.034
H12 2.215 0.644 0.469 0.028 -0.030 0.070 -2.028 0.938 -3.126 0.152

Sum of the work: 1.651 eV. Energy above the relaxed shape: 1.842 eV